## Calculated deprotonation enthalpies (isolated molecules, 298.15 K, from a machine-learned potential, ±1.8 kJ/mol)

### CSCC(N)=O

ion formed	atom	deprotonation enthalpy (kJ/mol)
CSCC([NH-])=O	N	1497.0
CS[CH-]C(N)=O	C	1518.0

### C[Si](C)(C)CC(=O)F

ion formed	atom	deprotonation enthalpy (kJ/mol)
C[Si](C)(C)[CH-]C(=O)F	C	1467.4